**Computed reaction thermochemistry (gas phase, 298.15 K, machine-learned potential, ±0.5 kcal/mol)**

reaction,ΔH (kcal/mol),Gibbs energy of reaction (kcal/mol),log10 K
COC(=O)CO[SiH3] + C (methane) ⇌ CCO[SiH3] + COC=O (methyl formate),6.9,4.3,-3.2
COC(=O)CO[SiH3] + ClCl (chlorine) ⇌ COC(=O)C(Cl)O[SiH3] + Cl (hydrogen chloride),-29.6,-28.8,21.1
COC(=O)CO[SiH3] + C (methane) ⇌ COC(C)=O (methyl acetate) + CO[SiH3],3.1,-0.2,0.2
COC(=O)CO[SiH3] + ClCl (chlorine) ⇌ O=C(CO[SiH3])OCCl + Cl (hydrogen chloride),-25.8,-25.8,18.9
COC(=O)CO[SiH3] + O (water) ⇌ CO (methanol) + O=C(O)CO[SiH3],6.2,4.6,-3.3
COCCO[SiH2]O + C (methane) ⇌ CCO[SiH2]O + COC (dimethyl ether),7.8,5.2,-3.8
COCCO[SiH2]O + C (methane) ⇌ CCOC + CO[SiH2]O,7.9,4.5,-3.3
COCCO[SiH2]O + ClCl (chlorine) ⇌ O[SiH2]OCCOCCl + Cl (hydrogen chloride),-28.9,-28.7,21.1
COCCO[SiH2]O + ClCl (chlorine) ⇌ COC(Cl)CO[SiH2]O + Cl (hydrogen chloride),-33.0,-32.5,23.9